# Bonds broken and formed, calculated (isolated molecules, 298.15 K, bond dissociation enthalpies in kJ/mol, ±2 kJ/mol)

COC(CO)OC + chloromethane (CCl) -> dimethyl ether (COC) + COC(Cl)CO: ΔH 14.4 kJ/mol
  broken: O-C in COC(CO)OC 370.1, C-Cl in chloromethane (CCl) 349.7
  formed: O-C in dimethyl ether (COC) 349.5, C-Cl in COC(Cl)CO 355.9

C#CCC(CC=O)C1CO1 + hydrogen peroxide (OO) -> C#CCC(O)C1CO1 + O=CCO: ΔH -218.8 kJ/mol
  broken: C-C in C#CCC(CC=O)C1CO1 340.9, O-O in hydrogen peroxide (OO) 209.5
  formed: C-O in C#CCC(O)C1CO1 399.7, C-O in O=CCO 369.5

C=CCCCC(C)=O + chloromethane (CCl) -> methane (C) + C=CCC(Cl)CC(C)=O: ΔH -26.8 kJ/mol
  broken: H-C in C=CCCCC(C)=O 417.9, C-Cl in chloromethane (CCl) 349.7
  formed: H-C in methane (C) 438.0, C-Cl in C=CCC(Cl)CC(C)=O 356.4